## Isomers (computed, isolated molecules, 298.15 K, machine-learned potential, ±0.2 kcal/mol)

### C12H20O

isomer                          relative enthalpy (kcal/mol)
C=CC[C@@H](C=C)C[C@H](C=C)COC   0.0
C=CC[C@@H](C=C)C[C@@H](C=C)COC  1.5

### C10H9NO4

isomer                              relative enthalpy (kcal/mol)
O=C(/C=C/CO)c1ccc([N+](=O)[O-])cc1  0.0
O=C(/C=C\CO)c1ccc([N+](=O)[O-])cc1  0.9